## Calculated tautomeric equilibria (isolated molecules, 298.15 K, machine-learned potential, ±1.9 kJ/mol)

tautomer A: tautomer B, ΔH (A to B) (kJ/mol), ΔG (A to B) (kJ/mol), B at equilibrium (%)
O=C(NC=C(O)O)c1cccc([N+](=O)[O-])c1: O=C(O)CNC(=O)c1cccc([N+](=O)[O-])c1, -84.2, -88.3, >99
O=C(O)CN=C(O)c1cccc([N+](=O)[O-])c1: O=C(O)CNC(=O)c1cccc([N+](=O)[O-])c1, -52.3, -56.5, >99
O=[N+]([O-])c1cccc(C(O)=NC=C(O)O)c1: O=C(O)CNC(=O)c1cccc([N+](=O)[O-])c1, -126.8, -127.5, >99
C=C(O)OCC=CCOC: COCC=CCOC(C)=O, -109.7, -111.2, >99
O=C(CC(O)=CCl)C1CO1: O=C(C=C(O)C1CO1)CCl, -40.9, -39.6, >99
O=C(C=C(O)CCl)C1CO1: O=C(C=C(O)C1CO1)CCl, 2.3, 1.6, 34
O=C(CCl)CC(O)=C1CO1: O=C(C=C(O)C1CO1)CCl, -99.4, -95.7, >99
OC(=CC(O)=C1CO1)CCl: O=C(C=C(O)C1CO1)CCl, -113.5, -110.0, >99
O=S(=O)(C=CO)NCCO: O=CCS(=O)(=O)NCCO, -14.2, -13.1, >99